Electron affinities of radicals (computed, isolated molecules, 298.15 K, ±0.5 kcal/mol)

radical	anion	electron affinity (kcal/mol)
[NH]C(=O)N1CCN(C(N)=O)CC1	[NH-]C(=O)N1CCN(C(N)=O)CC1	66.9